# Bonds broken and formed, calculated (gas phase, 298.15 K, bond dissociation enthalpies in kcal/mol, ±0.5 kcal/mol)

COC1(S(C)(=O)=O)CS1 + chlorine (ClCl) -> hydrogen chloride (Cl) + COC1(S(=O)(=O)CCl)CS1; broken H-C in COC1(S(C)(=O)=O)CS1 104.6, Cl-Cl in chlorine (ClCl) 57.8; formed H-Cl in hydrogen chloride (Cl) 103.0, C-Cl in COC1(S(=O)(=O)CCl)CS1 82.4; ΔH 162.4 - 185.4 = -23.0 kcal/mol

CNC(=O)C(N)CF + hydrogen chloride (Cl) -> NCl + CNC(=O)CCF; broken N-C in CNC(=O)C(N)CF 84.8, Cl-H in hydrogen chloride (Cl) 103.0; formed N-Cl in NCl 61.3, C-H in CNC(=O)CCF 96.1; ΔH 187.8 - 157.4 = 30.4 kcal/mol